Conformers (computed, gas phase, atoms numbered as in the SMILES, hydrogens last, ±0.004 eV)

C[C@H]1C[C@@H](F)[C@H]2CO[C@@H](Cl)[C@](C)(C(F)(F)NO)[C@@H]2O1

{"conformer": "1", "shape": "C9-C11-C13-F14 49°; C11-C13-N16-O17 171°; C13-N16-O17-H35 111°; hydrogen bond N16-H···O19 2.01 Å", "relative_energy_ev": 0.000}
{"conformer": "2", "shape": "C9-C11-C13-F14 171°; C11-C13-N16-O17 172°; C13-N16-O17-H35 107°; hydrogen bond N16-H···O8 2.14 Å", "relative_energy_ev": 0.051}
{"conformer": "3", "shape": "C9-C11-C13-F14 50°; C11-C13-N16-O17 175°; C13-N16-O17-H35 110°; hydrogen bond N16-H···O19 1.98 Å", "relative_energy_ev": 0.092}
{"conformer": "4", "shape": "C9-C11-C13-F14 -76°; C11-C13-N16-O17 -82°; C13-N16-O17-H35 -44°", "relative_energy_ev": 0.205}

C[C@H]1C[C@H](F)C[C@H]([C@](C)(Cl)CS(=O)(=O)c2ccccc2)N1

{"conformer": "1", "shape": "C6-C7-C8-C9 47°; C7-C8-C11-S12 -79°; C8-C11-S12-O13 -44°; C11-S12-C15-C16 82°; C1 on C2 axial; F5 on C4 equatorial; C8 on C7 equatorial", "relative_energy_ev": 0.000}
{"conformer": "2", "shape": "C6-C7-C8-C9 63°; C7-C8-C11-S12 -58°; C8-C11-S12-O13 -58°; C11-S12-C15-C16 -85°; hydrogen bond N21-H···O14 2.16 Å", "relative_energy_ev": 0.057}
{"conformer": "3", "shape": "C6-C7-C8-C9 54°; C7-C8-C11-S12 -167°; C8-C11-S12-O13 -175°; C11-S12-C15-C16 -74°; C1 on C2 axial; F5 on C4 equatorial; C8 on C7 equatorial", "relative_energy_ev": 0.062}
{"conformer": "4", "shape": "C6-C7-C8-C9 -61°; C7-C8-C11-S12 58°; C8-C11-S12-O13 43°; C11-S12-C15-C16 -72°; C1 on C2 axial; F5 on C4 equatorial; C8 on C7 equatorial", "relative_energy_ev": 0.093}
{"conformer": "5", "shape": "C6-C7-C8-C9 180°; C7-C8-C11-S12 -161°; C8-C11-S12-O13 -55°; C11-S12-C15-C16 -91°; C1 on C2 axial; F5 on C4 equatorial; C8 on C7 equatorial", "relative_energy_ev": 0.096}

C[C@H]1C[C@H](F)C[C@@H]([C@](C)(Cl)CS(=O)(=O)c2ccccc2)N1

{"conformer": "1", "shape": "C6-C7-C8-C9 -59°; C7-C8-C11-S12 -171°; C8-C11-S12-O13 -179°; C11-S12-C15-C16 106°; C1 on C2 equatorial; F5 on C4 axial; C8 on C7 equatorial", "relative_energy_ev": 0.000}
{"conformer": "2", "shape": "C6-C7-C8-C9 -56°; C7-C8-C11-S12 -163°; C8-C11-S12-O13 -54°; C11-S12-C15-C16 -92°; C1 on C2 equatorial; F5 on C4 axial; C8 on C7 equatorial", "relative_energy_ev": 0.029}
{"conformer": "3", "shape": "C6-C7-C8-C9 179°; C7-C8-C11-S12 -79°; C8-C11-S12-O13 171°; C11-S12-C15-C16 -103°; C1 on C2 equatorial; F5 on C4 axial; C8 on C7 equatorial", "relative_energy_ev": 0.033}
{"conformer": "4", "shape": "C6-C7-C8-C9 65°; C7-C8-C11-S12 -84°; C8-C11-S12-O13 -62°; C11-S12-C15-C16 -90°; C1 on C2 equatorial; F5 on C4 axial; C8 on C7 equatorial; hydrogen bond N21-H···O14 1.95 Å", "relative_energy_ev": 0.077}

C[C@H]1C[C@H](F)C[C@@H](C(F)(F)F)C1

{"conformer": "1", "shape": "C6-C7-C8-F9 62°; C1 on C2 equatorial; F5 on C4 axial; C8 on C7 equatorial", "relative_energy_ev": 0.000}
{"conformer": "2", "shape": "C6-C7-C8-F9 59°", "relative_energy_ev": 0.291}

C[C@H]1C[C@@H](F)C[C@H](C(F)(F)F)C1

{"conformer": "1", "shape": "C6-C7-C8-F9 58°; C1 on C2 axial; F5 on C4 axial; C8 on C7 equatorial", "relative_energy_ev": 0.000}
{"conformer": "2", "shape": "C6-C7-C8-F9 -179°", "relative_energy_ev": 0.159}
{"conformer": "3", "shape": "C6-C7-C8-F9 -65°", "relative_energy_ev": 0.208}

C[C@H]1C[C@@H](F)C[C@@H](C(F)(F)F)C1

{"conformer": "1", "shape": "C6-C7-C8-F9 -58°; C1 on C2 equatorial; F5 on C4 equatorial; C8 on C7 equatorial", "relative_energy_ev": 0.000}
{"conformer": "2", "shape": "C6-C7-C8-F9 -55°", "relative_energy_ev": 0.239}
{"conformer": "3", "shape": "C6-C7-C8-F9 63°", "relative_energy_ev": 0.275}